## Bond strengths, calculated (gas phase, 298.15 K, some bonds left out, ±0.02 eV)

### CCCCC(C)NC(C)=O

bond,radicals formed,bond dissociation enthalpy (eV)
C-C,[CH3] + [CH2]CCC(C)NC(C)=O,3.882
C-C,[CH2]C + [CH2]CC(C)NC(C)=O,3.828
C-C,[CH2]CC + [CH2]C(C)NC(C)=O,3.877
C-C,[CH2]CCC + C[CH]NC(C)=O,3.606
C-C,CCCC[CH]NC(C)=O + [CH3],3.647
C-N,C[CH]CCCC + CC([NH])=O,4.153
C-N,CCCCC(C)[NH] + C[C]=O,4.213
C-C,CCCCC(C)N[C]=O + [CH3],3.805
C-H,[CH2]CCCC(C)NC(C)=O + [H],4.398
C-H,C[CH]CCC(C)NC(C)=O + [H],4.261
C-H,CC[CH]CC(C)NC(C)=O + [H],4.280
C-H,CCC[CH]C(C)NC(C)=O + [H],4.309
C-H,CCCC[C](C)NC(C)=O + [H],4.120
C-H,[CH2]C(CCCC)NC(C)=O + [H],4.440
N-H,CCCCC(C)[N]C(C)=O + [H],4.636
C-H,[CH2]C(=O)NC(C)CCCC + [H],4.288

### Nc1cncnc1C(=O)C1CCNCC1CCO

bond,radicals formed,bond dissociation enthalpy (eV)
C-N,[NH2] + O=C(c1[c]cncn1)C1CCNCC1CCO,4.803
C-C,Nc1[c]ncnc1 + O=[C]C1CCNCC1CCO,4.141
C-C,Nc1cncnc1[C]=O + OCCC1[CH]CCNC1,3.716
C-C,Nc1cncnc1C(=O)C1[CH]CNCC1 + [CH2]CO,3.893
C-C,[CH2]C1CNCCC1C(=O)c1ncncc1N + [CH2]O,3.730
C-O,[CH2]CC1CNCCC1C(=O)c1ncncc1N + [OH],4.060
N-H,[NH]c1cncnc1C(=O)C1CCNCC1CCO + [H],4.173
C-H,Nc1[c]ncnc1C(=O)C1CCNCC1CCO + [H],4.566
C-H,Nc1cn[c]nc1C(=O)C1CCNCC1CCO + [H],4.780
C-H,Nc1cncnc1C(=O)[C]1CCNCC1CCO + [H],3.856
C-H,Nc1cncnc1C(=O)C1[CH]CNCC1CCO + [H],4.349
C-H,Nc1cncnc1C(=O)C1C[CH]NCC1CCO + [H],3.996
N-H,Nc1cncnc1C(=O)C1CC[N]CC1CCO + [H],4.127
C-H,Nc1cncnc1C(=O)C1CCN[CH]C1CCO + [H],3.954
C-H,Nc1cncnc1C(=O)C1CCNC[C]1CCO + [H],4.180
C-H,Nc1cncnc1C(=O)C1CCNCC1[CH]CO + [H],4.192
C-H,Nc1cncnc1C(=O)C1CCNCC1C[CH]O + [H],4.020
O-H,Nc1cncnc1C(=O)C1CCNCC1CC[O] + [H],4.534

### CN(C)CNC(=O)OCC=O

bond,radicals formed,bond dissociation enthalpy (eV)
C-N,[CH3] + C[N]CNC(=O)OCC=O,3.481
C-N,C[N]C + [CH2]NC(=O)OCC=O,3.330
C-N,[CH2]N(C)C + [NH]C(=O)OCC=O,3.966
C-N,CN(C)C[NH] + O=[C]OCC=O,4.531
C-O,CN(C)CN[C]=O + [O]CC=O,4.300
C-O,CN(C)CNC([O])=O + [CH2]C=O,3.470
C-C,[CH2]OC(=O)NCN(C)C + [CH]=O,3.507
C-H,[CH2]N(C)CNC(=O)OCC=O + [H],4.002
C-H,CN(C)[CH]NC(=O)OCC=O + [H],4.090
N-H,CN(C)C[N]C(=O)OCC=O + [H],4.669
C-H,CN(C)CNC(=O)O[CH]C=O + [H],3.807
C-H,CN(C)CNC(=O)OC[C]=O + [H],3.877

### N#CCOC(=O)C=Cc1ccco1

bond,radicals formed,bond dissociation enthalpy (eV)
C-C,[C]#N + [CH2]OC(=O)C=Cc1ccco1,4.941
C-O,[CH2]C#N + [O]C(=O)C=Cc1ccco1,3.337
C-O,N#CC[O] + O=[C]C=Cc1ccco1,4.342
C-C,N#CCO[C]=O + [CH]=Cc1ccco1,4.816
C-C,[CH]=CC(=O)OCC#N + [c]1ccco1,5.636
C-H,N#C[CH]OC(=O)C=Cc1ccco1 + [H],3.898
C-H,N#CCOC(=O)[C]=Cc1ccco1 + [H],4.989
C-H,N#CCOC(=O)C=[C]c1ccco1 + [H],4.682
C-H,N#CCOC(=O)C=Cc1[c]cco1 + [H],5.219
C-H,N#CCOC(=O)C=Cc1c[c]co1 + [H],5.225
C-H,N#CCOC(=O)C=Cc1cc[c]o1 + [H],5.207

### CC(C)(C)COC(=O)CP(=O)(O)O

bond,radicals formed,bond dissociation enthalpy (eV)
C-C,[CH3] + C[C](C)COC(=O)CP(=O)(O)O,3.785
C-C,C[C](C)C + [CH2]OC(=O)CP(=O)(O)O,3.860
C-O,[CH2]C(C)(C)C + [O]C(=O)CP(=O)(O)O,4.119
C-O,CC(C)(C)C[O] + O=[C]CP(=O)(O)O,4.458
C-C,CC(C)(C)CO[C]=O + [CH2]P(=O)(O)O,4.117
C-P,[CH2]C(=O)OCC(C)(C)C + O=[P](O)O,3.901
O-P,CC(C)(C)COC(=O)C[P](=O)O + [OH],5.302
C-H,[CH2]C(C)(C)COC(=O)CP(=O)(O)O + [H],4.446
C-H,CC(C)(C)[CH]OC(=O)CP(=O)(O)O + [H],4.320
C-H,CC(C)(C)COC(=O)[CH]P(=O)(O)O + [H],4.241
O-H,CC(C)(C)COC(=O)CP([O])(=O)O + [H],5.017

### CC(C)c1ccc(S)nn1

bond,radicals formed,bond dissociation enthalpy (eV)
C-C,[CH3] + C[CH]c1ccc(S)nn1,3.343
C-C,C[CH]C + Sc1cc[c]nn1,4.332
C-S,CC(C)c1cc[c]nn1 + [SH],3.729
C-H,[CH2]C(C)c1ccc(S)nn1 + [H],4.406
C-H,CC(C)c1[c]cc(S)nn1 + [H],4.800
C-H,CC(C)c1c[c]c(S)nn1 + [H],4.819
S-H,CC(C)c1ccc([S])nn1 + [H],3.745

### [N-]=[N+]=CCC1CCC1

bond,radicals formed,bond dissociation enthalpy (eV)
C-C,[CH]=[N+]=[N-] + [CH2]C1CCC1,3.698
C-C,[CH2]C=[N+]=[N-] + [CH]1CCC1,3.136
C-H,[N-]=[N+]=[C]CC1CCC1 + [H],4.129
C-H,[N-]=[N+]=C[CH]C1CCC1 + [H],3.184
C-H,[N-]=[N+]=CC[C]1CCC1 + [H],4.281
C-H,[N-]=[N+]=CCC1[CH]CC1 + [H],4.347
C-H,[N-]=[N+]=CCC1C[CH]C1 + [H],4.331

### C#CC1NCCCC1C(O)C1CC1

bond,radicals formed,bond dissociation enthalpy (eV)
C-C,[C]#C + OC(C1[CH]NCCC1)C1CC1,5.093
C-C,C#CC1[CH]CCCN1 + O[CH]C1CC1,3.809
C-O,C#CC1NCCCC1[CH]C1CC1 + [OH],4.097
C-C,C#CC1NCCCC1[CH]O + [CH]1CC1,4.173
C-H,[C]#CC1NCCCC1C(O)C1CC1 + [H],5.699
C-H,C#C[C]1NCCCC1C(O)C1CC1 + [H],3.689
N-H,C#CC1[N]CCCC1C(O)C1CC1 + [H],4.206
C-H,C#CC1N[CH]CCC1C(O)C1CC1 + [H],4.092
C-H,C#CC1NC[CH]CC1C(O)C1CC1 + [H],4.327
C-H,C#CC1NCC[CH]C1C(O)C1CC1 + [H],4.324
C-H,C#CC1NCCC[C]1C(O)C1CC1 + [H],4.339
C-H,C#CC1NCCCC1[C](O)C1CC1 + [H],4.072
O-H,C#CC1NCCCC1C([O])C1CC1 + [H],4.637
C-H,C#CC1NCCCC1C(O)[C]1CC1 + [H],4.667
C-H,C#CC1NCCCC1C(O)C1[CH]C1 + [H],4.723